Calculated bonds broken and formed (gas phase, 298.15 K, bond dissociation enthalpies in kJ/mol, machine-learned potential, ±2 kJ/mol):

CC(C)(C)CC(=O)NCCc1ccccc1 + BrBr → O=C(CBr)NCCc1ccccc1 + CC(C)(C)Br
Broken: C-C in CC(C)(C)CC(=O)NCCc1ccccc1 349.0, Br-Br in BrBr 192.5
Formed: C-Br in O=C(CBr)NCCc1ccccc1 278.4, C-Br in CC(C)(C)Br 297.3
ΔH = 541.5 - 575.7 = -34.2 kJ/mol

CC(C)(C)CC(=O)NCF + O → O=C(CO)NCF + CC(C)C
Broken: C-C in CC(C)(C)CC(=O)NCF 348.8, O-H in O 496.4
Formed: C-O in O=C(CO)NCF 382.6, C-H in CC(C)C 404.9
ΔH = 845.2 - 787.5 = 57.7 kJ/mol

CC(C)(C)CC(=O)NCS + [H][H] → CNC(=O)CC(C)(C)C + S
Broken: C-S in CC(C)(C)CC(=O)NCS 290.2, H-H in [H][H] 435.4
Formed: C-H in CNC(=O)CC(C)(C)C 391.2, S-H in S 380.5
ΔH = 725.6 - 771.7 = -46.1 kJ/mol

CC(C)(C)CC(=O)NCc1ccc(N)cc1 + ClCl → Cl + CC(C)(C)CC(=O)NCc1ccc(N)cc1Cl
Broken: H-C in CC(C)(C)CC(=O)NCc1ccc(N)cc1 472.9, Cl-Cl in ClCl 242.0
Formed: H-Cl in Cl 431.1, C-Cl in CC(C)(C)CC(=O)NCc1ccc(N)cc1Cl 415.2
ΔH = 714.9 - 846.3 = -131.4 kJ/mol